## Conformers, calculated (gas phase, atoms numbered as in the SMILES, hydrogens last, from a machine-learned potential, ±0.1 kcal/mol)

### C[Si](C)(C)[C@@H]1CCCC[C@@H]2OCS[C@]23CCC[C@H]13

| conformer | shape | ΔE (kcal/mol) |
| --- | --- | --- |
| 1 | C1-Si2-C5-C6 -178° | 0.00 |
| 2 | C1-Si2-C5-C6 66° | 0.16 |
| 3 | C1-Si2-C5-C6 176° | 1.62 |
| 4 | C1-Si2-C5-C6 -52° | 7.81 |

### C[Si](C)(C)[C@@H]1CCCC[C@H]2OCS[C@@]23CCC[C@H]13

| conformer | shape | ΔE (kcal/mol) |
| --- | --- | --- |
| 1 | C1-Si2-C5-C6 42° | 0.00 |
| 2 | C1-Si2-C5-C6 -169° | 4.07 |
| 3 | C1-Si2-C5-C6 -44° | 4.94 |